**Tautomeric equilibria, calculated (isolated molecules, 298.15 K, machine-learned potential, ±0.4 kcal/mol)**

tautomer A: tautomer B; ΔH (A to B) (kcal/mol); ΔG (A to B) (kcal/mol)
O=C(CBr)OO[N+](=O)[O-]: O=[N+]([O-])OOC(O)=CBr; 21.5; 21.7